Bond lengths and angles (computed, isolated molecules, atoms numbered as in the SMILES, hydrogens last):

N#CCCO[SiH2]CC#N:

bond: length (Å)
- N1#C2: 1.156
- C2-C3: 1.462
- C3-C4: 1.524
- C4-O5: 1.416
- O5-Si6: 1.635
- Si6-C7: 1.886
- C7-C8: 1.453
- C8#N9: 1.158

angle: value (degrees)
- N1-C2-C3: 177.2
- C2-C3-C4: 110.9
- C3-C4-O5: 108.9
- C4-O5-Si6: 125.7
- O5-Si6-C7: 112.1
- Si6-C7-C8: 110.6
- C7-C8-N9: 175.6

N#CCCO[SiH2][N+](=O)[O-]:

bond: length (Å)
- N1#C2: 1.156
- C2-C3: 1.463
- C3-C4: 1.521
- C4-O5: 1.420
- O5-Si6: 1.612
- Si6-N7: 1.845
- N7=O8: 1.231
- N7-O9: 1.230

angle: value (degrees)
- N1-C2-C3: 177.2
- C2-C3-C4: 110.6
- C3-C4-O5: 108.8
- C4-O5-Si6: 125.1
- O5-Si6-N7: 107.9
- Si6-N7-O8: 119.4
- Si6-N7-O9: 115.8
- O8-N7-O9: 124.7

N#CCCO[SiH2]c1ccc(Cl)cc1:

bond: length (Å)
- N1#C2: 1.156
- C2-C3: 1.462
- C3-C4: 1.522
- C4-O5: 1.410
- O5-Si6: 1.645
- Si6-C7: 1.856
- C7:C8: 1.402
- C8:C9: 1.389
- C9:C10: 1.389
- C10-Cl11: 1.731
- C10:C12: 1.388
- C12:C13: 1.390
- C13:C7: 1.399

angle: value (degrees)
- N1-C2-C3: 178.1
- C2-C3-C4: 111.2
- C3-C4-O5: 108.5
- C4-O5-Si6: 123.2
- O5-Si6-C7: 110.5
- Si6-C7-C8: 121.1
- Si6-C7-C13: 120.7
- C8-C7-C13: 118.1
- C7-C8-C9: 121.2
- C8-C9-C10: 119.0
- C9-C10-Cl11: 119.3
- C9-C10-C12: 121.4
- Cl11-C10-C12: 119.3
- C10-C12-C13: 118.8

N#CCCO[SiH2]c1cccs1:

bond: length (Å)
- N1#C2: 1.156
- C2-C3: 1.463
- C3-C4: 1.522
- C4-O5: 1.409
- O5-Si6: 1.643
- Si6-C7: 1.845
- C7:C8: 1.379
- C8:C9: 1.417
- C9:C10: 1.369
- C10:S11: 1.705
- S11:C7: 1.721

angle: value (degrees)
- N1-C2-C3: 178.4
- C2-C3-C4: 111.2
- C3-C4-O5: 108.5
- C4-O5-Si6: 124.1
- O5-Si6-C7: 110.5
- Si6-C7-C8: 129.0
- Si6-C7-S11: 121.1
- C8-C7-S11: 109.8
- C7-C8-C9: 113.4
- C8-C9-C10: 112.3
- C9-C10-S11: 111.5
- C10-S11-C7: 93.0

N#CCO[SiH2]C(N)=O:

bond: length (Å)
- N1#C2: 1.156
- C2-C3: 1.475
- C3-O4: 1.400
- O4-Si5: 1.657
- Si5-C6: 1.893
- C6-N7: 1.348
- C6=O8: 1.229

angle: value (degrees)
- N1-C2-C3: 176.0
- C2-C3-O4: 110.4
- C3-O4-Si5: 124.2
- O4-Si5-C6: 117.8
- Si5-C6-N7: 127.0
- Si5-C6-O8: 109.6
- N7-C6-O8: 123.3

N#CCO[SiH2]CCO:

bond: length (Å)
- N1#C2: 1.156
- C2-C3: 1.474
- C3-O4: 1.400
- O4-Si5: 1.656
- Si5-C6: 1.867
- C6-C7: 1.517
- C7-O8: 1.428

angle: value (degrees)
- N1-C2-C3: 179.2
- C2-C3-O4: 111.4
- C3-O4-Si5: 124.0
- O4-Si5-C6: 111.6
- Si5-C6-C7: 111.6
- C6-C7-O8: 107.0